**Conformers (calculated, gas phase, atoms numbered as in the SMILES, hydrogens last, machine-learned potential, ±0.004 eV)**

OB(O)/C=C/[C@@H](O)S:

conformer  shape                                                                                      ΔE (eV)
1          H9-O1-B2-O3 -180°; O1-B2-O3-H10 0°; O1-B2-C4-C5 180°; C4-C5-C6-O7 -140°; C5-C6-O7-H14 65°  0.000
2          H9-O1-B2-O3 -180°; O1-B2-O3-H10 0°; O1-B2-C4-C5 179°; C4-C5-C6-O7 127°; C5-C6-O7-H14 155°  0.070
3          H9-O1-B2-O3 0°; O1-B2-O3-H10 -1°; O1-B2-C4-C5 179°; C4-C5-C6-O7 124°; C5-C6-O7-H14 79°     0.143
4          H9-O1-B2-O3 0°; O1-B2-O3-H10 -1°; O1-B2-C4-C5 1°; C4-C5-C6-O7 122°; C5-C6-O7-H14 -56°      0.182

C=C[C@@H](Br)OC/C=C/c1ccccc1:

conformer  shape                                                                                       ΔE (eV)
1          C1-C2-C3-Br4 -121°; C2-C3-O5-C6 173°; C3-O5-C6-C7 -62°; O5-C6-C7-C8 117°; C7-C8-C9-C10 8°   0.000
2          C1-C2-C3-Br4 108°; C2-C3-O5-C6 173°; C3-O5-C6-C7 -63°; O5-C6-C7-C8 115°; C7-C8-C9-C10 -9°   0.003
3          C1-C2-C3-Br4 108°; C2-C3-O5-C6 174°; C3-O5-C6-C7 -61°; O5-C6-C7-C8 115°; C7-C8-C9-C10 -17°  0.004
4          C1-C2-C3-Br4 -123°; C2-C3-O5-C6 164°; C3-O5-C6-C7 -78°; O5-C6-C7-C8 -7°; C7-C8-C9-C10 17°   0.048
5          C1-C2-C3-Br4 109°; C2-C3-O5-C6 170°; C3-O5-C6-C7 177°; O5-C6-C7-C8 124°; C7-C8-C9-C10 -12°  0.063

C=C[C@@H](Br)OC/C=C\c1ccccc1:

conformer  shape                                                                                         ΔE (eV)
1          C1-C2-C3-Br4 -122°; C2-C3-O5-C6 170°; C3-O5-C6-C7 -171°; O5-C6-C7-C8 -97°; C7-C8-C9-C10 36°   0.000
2          C1-C2-C3-Br4 -121°; C2-C3-O5-C6 172°; C3-O5-C6-C7 -63°; O5-C6-C7-C8 127°; C7-C8-C9-C10 45°    0.020
3          C1-C2-C3-Br4 108°; C2-C3-O5-C6 173°; C3-O5-C6-C7 -64°; O5-C6-C7-C8 124°; C7-C8-C9-C10 -134°   0.028
4          C1-C2-C3-Br4 109°; C2-C3-O5-C6 169°; C3-O5-C6-C7 -175°; O5-C6-C7-C8 97°; C7-C8-C9-C10 141°    0.033
5          C1-C2-C3-Br4 -116°; C2-C3-O5-C6 174°; C3-O5-C6-C7 -179°; O5-C6-C7-C8 -32°; C7-C8-C9-C10 -40°  0.089